Proton affinities, calculated (gas phase, 298.15 K, from a machine-learned potential, ±0.5 kcal/mol):

CC(Cl)C(N)=O

| ion formed | atom | proton affinity (kcal/mol) |
| --- | --- | --- |
| CC(Cl)C(N)=[OH+] | O | 203.3 |

C=CC=CCCC#N

| ion formed | atom | proton affinity (kcal/mol) |
| --- | --- | --- |
| C=CC=CCCC#[NH+] | N | 192.7 |

CNc1nc(F)c(F)s1

| ion formed | atom | proton affinity (kcal/mol) |
| --- | --- | --- |
| CNc1[nH+]c(F)c(F)s1 | N | 212.3 |
| C[NH2+]c1nc(F)c(F)s1 | N | 198.8 |

CC1CCC(=O)CC1

| ion formed | atom | proton affinity (kcal/mol) |
| --- | --- | --- |
| CC1CCC(=[OH+])CC1 | O | 200.9 |

C#CCNC(=O)C(N)N

| ion formed | atom | proton affinity (kcal/mol) |
| --- | --- | --- |
| C#CCNC(=O)C(N)[NH3+] | N | 221.0 |
| C#CCNC(=[OH+])C(N)N | O | 219.8 |

C=CC1CCN(S)C1

| ion formed | atom | proton affinity (kcal/mol) |
| --- | --- | --- |
| C=CC1CC[NH+](S)C1 | N | 217.4 |
| C=CC1CCN([SH2+])C1 | S | 187.4 |

CCc1ccccc1O

| ion formed | atom | proton affinity (kcal/mol) |
| --- | --- | --- |
| CCc1ccccc1[OH2+] | O | 181.3 |